Molecules in contact, calculated (gas phase, best geometry found, against the relaxed molecules far apart, machine-learned potential, ±0.4 kJ/mol)

| pair | interaction energy (kJ/mol) | closest contact |
| --- | --- | --- |
| FC1CCCC1 with methane (C) | -7 | F···H 2.59 Å |
| C=C(C)[C@@H](C)Br with hydrogen sulfide (S) | -14 | H···H 2.65 Å |
| [SiH3]CCl with water (O) | -17 | H···H 2.44 Å |
| N/C=C/C=O with acetylene (C#C) | -18 | O···H 2.11 Å |
| CC#CC(C)=O with chlorobenzene (Clc1ccccc1) | -21 | O···H 2.63 Å |
| C/C=C/C with uracil (O=c1cc[nH]c(=O)[nH]1) | -25 | C···H 2.33 Å |
| N/C=C/C(=O)O with acetone (CC(C)=O) | -36 | H···O 1.77 Å |
| CCNC(=O)O with pyrrole (c1cc[nH]c1) | -37 | O···H 1.96 Å |

20
FC1CCCC1 and C, interaction energy -7 kJ/mol
F -1.2333 0.0773 -1.5315
C 0.0831 -0.3802 -1.6907
C 1.0109 0.8112 -1.5691
C 1.0650 1.0423 -0.0602
C 1.1648 -0.3797 0.5103
C 0.4341 -1.2821 -0.5111
H 0.1159 -0.8805 -2.6565
H 0.6553 1.6614 -2.1474
H 1.9966 0.5243 -1.9439
H 1.8928 1.6785 0.2466
H 0.1382 1.5152 0.2646
H 2.2116 -0.6744 0.5837
H 0.7361 -0.4548 1.5068
H 1.0696 -2.1013 -0.8442
H -0.4794 -1.7177 -0.1122
C -2.1721 0.1123 1.9892
H -3.1620 0.4314 2.3021
H -2.0122 -0.9176 2.2986
H -2.0897 0.1852 0.9084
H -1.4252 0.7491 2.4565

18
C=C(C)[C@@H](C)Br and S, interaction energy -14 kJ/mol
C 0.6115 -0.6317 1.5150
C 0.6406 -0.4666 0.1899
C 1.5315 -1.2718 -0.7070
C -0.2199 0.5885 -0.4318
C 0.5158 1.5604 -1.3305
Br -1.6376 -0.2870 -1.5076
H 1.2416 -1.3648 1.9996
H -0.0412 -0.0363 2.1390
H 2.0179 -2.0670 -0.1472
H 0.9591 -1.7175 -1.5206
H 2.3053 -0.6478 -1.1554
H -0.7831 1.1070 0.3386
H -0.1640 2.3163 -1.7155
H 1.3003 2.0522 -0.7529
H 0.9734 1.0478 -2.1736
S -3.2616 0.4141 2.1116
H -3.2333 0.2027 0.7896
H -2.7563 -0.7985 2.3587

11
[SiH3]CCl and O, interaction energy -17 kJ/mol
Si -0.6800 0.1608 1.4580
C 0.1363 1.0725 0.0338
Cl -0.9637 1.0381 -1.3898
H 0.2455 0.1586 2.6084
H -1.9220 0.8639 1.8250
H -0.9840 -1.2180 1.0460
H 1.0638 0.5990 -0.2762
H 0.3224 2.1195 0.2579
O 1.1203 -1.4969 -1.5318
H 0.3570 -1.0609 -1.9202
H 1.3044 -2.2366 -2.1112